## Calculated enthalpies of isomers (gas phase, 298.15 K, from a machine-learned potential, ±0.3 kcal/mol)

### C4H9N3O2

| isomer | enthalpy above the lowest of these (kcal/mol) |
| --- | --- |
| CN(/C=C\N)C[N+](=O)[O-] | 106.7 |
| CN(C)/C=N/C[N+](=O)[O-] | 100.8 |
| NCNC(=O)CC(N)=O | 0.0 |

### C11H14N2O

| isomer | enthalpy above the lowest of these (kcal/mol) |
| --- | --- |
| NC[C@@H]1CC[C@H](c2ccncc2)C1=O | 0.5 |
| NC[C@@H]1CC[C@@H](c2ccncc2)C1=O | 0.0 |

### C13H21N5O2

| isomer | enthalpy above the lowest of these (kcal/mol) |
| --- | --- |
| NCNc1cncc(OC(=O)[C@H]2CC[C@@H](NN)CC2)c1 | 0.3 |
| NCNc1cncc(OC(=O)[C@H]2CC[C@H](NN)CC2)c1 | 0.0 |